## Calculated reaction enthalpies from bond strengths (gas phase, 298.15 K, bond dissociation enthalpies in kJ/mol, from a machine-learned potential, ±2 kJ/mol)

CSc1nc(CN)cs1 + methane (C) -> ethylamine (CCN) + CSc1nccs1; broken C-C in CSc1nc(CN)cs1 415.1, C-H in methane (C) 438.0; formed C-C in ethylamine (CCN) 345.1, C-H in CSc1nccs1 478.3; ΔH 853.1 - 823.4 = 29.7 kJ/mol

O=CC=CC1CC1F + hydrogen chloride (Cl) -> O=CC=CC1CC1(F)Cl + hydrogen ([H][H]); broken C-H in O=CC=CC1CC1F 447.1, Cl-H in hydrogen chloride (Cl) 431.1; formed C-Cl in O=CC=CC1CC1(F)Cl 375.8, H-H in hydrogen ([H][H]) 435.4; ΔH 878.2 - 811.2 = 67.0 kJ/mol

COC(C)CCF + water (O) -> COC(C)CCO + hydrogen fluoride (F); broken C-F in COC(C)CCF 476.0, O-H in water (O) 496.4; formed C-O in COC(C)CCO 401.9, F-H in hydrogen fluoride (F) 570.3; ΔH 972.4 - 972.2 = 0.2 kJ/mol

CC(C)(C)CSCC#N + ammonia (N) -> CC(C)(C)CSCN + hydrogen cyanide (C#N); broken C-C in CC(C)(C)CSCC#N 464.9, N-H in ammonia (N) 448.6; formed C-N in CC(C)(C)CSCN 332.2, C-H in hydrogen cyanide (C#N) 528.3; ΔH 913.5 - 860.5 = 53.0 kJ/mol

O=Cc1ncccn1 + chloromethane (CCl) -> Cc1cnc(C=O)nc1 + hydrogen chloride (Cl); broken C-H in O=Cc1ncccn1 479.8, C-Cl in chloromethane (CCl) 349.7; formed C-C in Cc1cnc(C=O)nc1 444.0, H-Cl in hydrogen chloride (Cl) 431.1; ΔH 829.5 - 875.1 = -45.6 kJ/mol

CC(=O)n1cnnc1 + chlorine (ClCl) -> hydrogen chloride (Cl) + CC(=O)n1cnnc1Cl; broken H-C in CC(=O)n1cnnc1 492.7, Cl-Cl in chlorine (ClCl) 242.0; formed H-Cl in hydrogen chloride (Cl) 431.1, C-Cl in CC(=O)n1cnnc1Cl 401.2; ΔH 734.7 - 832.3 = -97.6 kJ/mol